**Deprotonation enthalpies, calculated (gas phase, 298.15 K, ±0.02 eV)**

O=S(=O)(Nc1cccc(Br)c1)c1ccncc1:

ion formed	atom	deprotonation enthalpy (eV)
O=S(=O)([N-]c1cccc(Br)c1)c1ccncc1	N	14.018

COC(=O)c1cccc(C(=O)NCC#N)c1:

ion formed	atom	deprotonation enthalpy (eV)
COC(=O)c1cccc(C(=O)[N-]CC#N)c1	N	14.493
COC(=O)c1cccc(C(=O)N[CH-]C#N)c1	C	15.432

CC(=O)c1ccc(CO)cc1:

ion formed	atom	deprotonation enthalpy (eV)
[CH2-]C(=O)c1ccc(CO)cc1	C	15.614
CC(=O)c1ccc(C[O-])cc1	O	15.730

Oc1nc(F)cs1:

ion formed	atom	deprotonation enthalpy (eV)
[O-]c1nc(F)cs1	O	14.128

C=CCC(=O)NO:

ion formed	atom	deprotonation enthalpy (eV)
C=CCC(=O)[N-]O	N	14.792
C=C[CH-]C(=O)NO	C	15.150
C=CCC(=O)N[O-]	O	15.247

O=C(Cc1ccc(Cl)cc1)NCOC(F)(F)F:

ion formed	atom	deprotonation enthalpy (eV)
O=C(Cc1ccc(Cl)cc1)[N-]COC(F)(F)F	N	14.756
O=C([CH-]c1ccc(Cl)cc1)NCOC(F)(F)F	C	15.023

N#CCC=CCN:

ion formed	atom	deprotonation enthalpy (eV)
N#C[CH-]C=CCN	C	15.360
N#CCC=CC[NH-]	N	16.641